Calculated conformers (gas phase, atoms numbered as in the SMILES, hydrogens last, machine-learned potential, ±0.1 kcal/mol)

O=C(N[C@H]1CCCCOC1)N[C@H]1CSC[C@@H]2NCNC[C@@H]21:

conformer	shape	energy above the lowest (kcal/mol)
1	O1-C2-N3-C4 15°; C2-N3-C4-C5 81°; O1-C2-N11-C12 6°; C2-N11-C12-C13 134°; N11 on C12 equatorial; N17 on C16 axial; C20 on C21 equatorial; C15 on C16 equatorial; C12 on C21 axial; hydrogen bond N19-H···O1 2.26 Å	0.00
2	O1-C2-N3-C4 172°; C2-N3-C4-C5 -86°; O1-C2-N11-C12 2°; C2-N11-C12-C13 -66°; N11 on C12 equatorial; N17 on C16 axial; C20 on C21 equatorial; C15 on C16 equatorial; C12 on C21 axial; hydrogen bond N11-H···O9 1.82 Å	0.82
3	O1-C2-N3-C4 -16°; C2-N3-C4-C5 142°; O1-C2-N11-C12 -164°; C2-N11-C12-C13 -80°; N11 on C12 equatorial; N17 on C16 axial; C20 on C21 equatorial; C15 on C16 equatorial; C12 on C21 axial	1.73
4	O1-C2-N3-C4 13°; C2-N3-C4-C5 79°; O1-C2-N11-C12 5°; C2-N11-C12-C13 154°	2.43
5	O1-C2-N3-C4 -160°; C2-N3-C4-C5 68°; O1-C2-N11-C12 -8°; C2-N11-C12-C13 166°	2.62

O=C(N[C@H]1CCCCOC1)N[C@@H]1CSC[C@H]2NCNC[C@H]21:

conformer	shape	energy above the lowest (kcal/mol)
1	O1-C2-N3-C4 3°; C2-N3-C4-C5 133°; O1-C2-N11-C12 159°; C2-N11-C12-C13 -66°	0.00
2	O1-C2-N3-C4 6°; C2-N3-C4-C5 155°; O1-C2-N11-C12 159°; C2-N11-C12-C13 -65°	1.07
3	O1-C2-N3-C4 12°; C2-N3-C4-C5 75°; O1-C2-N11-C12 11°; C2-N11-C12-C13 -136°	1.08
4	O1-C2-N3-C4 -158°; C2-N3-C4-C5 149°; O1-C2-N11-C12 17°; C2-N11-C12-C13 -78°	1.29
5	O1-C2-N3-C4 -8°; C2-N3-C4-C5 109°; O1-C2-N11-C12 -13°; C2-N11-C12-C13 -74°	2.28

O=C(N[C@H]1CCCCOC1)c1cccnn1:

conformer	shape	energy above the lowest (kcal/mol)
1	O1-C2-N3-C4 2°; C2-N3-C4-C5 82°; O1-C2-C11-C12 3°	0.00
2	O1-C2-N3-C4 -3°; C2-N3-C4-C5 152°; O1-C2-C11-C12 -2°	1.28
3	O1-C2-N3-C4 -2°; C2-N3-C4-C5 152°; O1-C2-C11-C12 -1°	1.49
4	O1-C2-N3-C4 -4°; C2-N3-C4-C5 -68°; O1-C2-C11-C12 -2°	2.04
5	O1-C2-N3-C4 -1°; C2-N3-C4-C5 147°; O1-C2-C11-C12 0°	2.09

O=C(N[C@H]1NC[C@H]2CCCNC[C@H]([N+](=O)[O-])[C@H]21)N[C@H]1CCCCS1:

conformer	shape	energy above the lowest (kcal/mol)
1	O1-C2-N3-C4 -138°; C2-N3-C4-N5 137°; C12-C13-N14-O15 86°; O1-C2-N18-C19 -7°; C2-N18-C19-C20 158°; N18 on C19 axial; hydrogen bond N18-H···O16 2.22 Å	0.00
2	O1-C2-N3-C4 -18°; C2-N3-C4-N5 162°; C12-C13-N14-O15 -78°; O1-C2-N18-C19 -11°; C2-N18-C19-C20 72°; N18 on C19 axial	1.32
3	O1-C2-N3-C4 -1°; C2-N3-C4-N5 -40°; C12-C13-N14-O15 88°; O1-C2-N18-C19 -8°; C2-N18-C19-C20 150°; N18 on C19 equatorial; hydrogen bond N5-H···O1 2.29 Å	1.49
4	O1-C2-N3-C4 4°; C2-N3-C4-N5 159°; C12-C13-N14-O15 97°; O1-C2-N18-C19 9°; C2-N18-C19-C20 86°; N18 on C19 equatorial	1.60
5	O1-C2-N3-C4 1°; C2-N3-C4-N5 -54°; C12-C13-N14-O15 -89°; O1-C2-N18-C19 -170°; C2-N18-C19-C20 157°; hydrogen bond N5-H···O1 2.18 Å	3.11

O=C(N[C@H]1NC[C@H]2CCCNC[C@H]([N+](=O)[O-])[C@H]21)N[C@@H]1CCCCS1:

conformer	shape	energy above the lowest (kcal/mol)
1	O1-C2-N3-C4 10°; C2-N3-C4-N5 100°; C12-C13-N14-O15 87°; O1-C2-N18-C19 9°; C2-N18-C19-C20 -84°; N18 on C19 equatorial	0.00
2	O1-C2-N3-C4 -16°; C2-N3-C4-N5 162°; C12-C13-N14-O15 111°; O1-C2-N18-C19 10°; C2-N18-C19-C20 -83°; N18 on C19 equatorial	2.85
3	O1-C2-N3-C4 -14°; C2-N3-C4-N5 164°; C12-C13-N14-O15 114°; O1-C2-N18-C19 11°; C2-N18-C19-C20 -80°; N18 on C19 equatorial	2.85
4	O1-C2-N3-C4 11°; C2-N3-C4-N5 121°; C12-C13-N14-O15 -78°; O1-C2-N18-C19 12°; C2-N18-C19-C20 -80°	4.54

O=C(N[C@H]1NC[C@H]2CCCNC[C@H]([N+](=O)[O-])[C@@H]21)N[C@@H]1CCCCS1:

conformer	shape	energy above the lowest (kcal/mol)
1	O1-C2-N3-C4 9°; C2-N3-C4-N5 177°; C12-C13-N14-O15 175°; O1-C2-N18-C19 157°; C2-N18-C19-C20 -158°; N18 on C19 axial	0.00
2	O1-C2-N3-C4 9°; C2-N3-C4-N5 173°; C12-C13-N14-O15 139°; O1-C2-N18-C19 177°; C2-N18-C19-C20 -161°; N18 on C19 equatorial; hydrogen bond N11-H···O16 2.21 Å	0.30
3	O1-C2-N3-C4 11°; C2-N3-C4-N5 172°; C12-C13-N14-O15 -140°; O1-C2-N18-C19 15°; C2-N18-C19-C20 -154°	3.07
4	O1-C2-N3-C4 15°; C2-N3-C4-N5 79°; C12-C13-N14-O15 180°; O1-C2-N18-C19 11°; C2-N18-C19-C20 -77°; N18 on C19 axial	3.09